Proton affinities (computed, isolated molecules, 298.15 K, ±0.5 kcal/mol)

**CC(=O)c1c[nH]c(C)n1**

| ion formed | atom | proton affinity (kcal/mol) |
| --- | --- | --- |
| CC(=O)c1c[nH]c(C)[nH+]1 | N | 228.0 |

**CC(=O)c1c[nH]c(Cc2ccccc2)n1**

| ion formed | atom | proton affinity (kcal/mol) |
| --- | --- | --- |
| CC(=O)c1c[nH]c(Cc2ccccc2)[nH+]1 | N | 231.8 |
| CC(=[OH+])c1c[nH]c(Cc2ccccc2)n1 | O | 221.2 |

**CC(=O)c1c[nH]c(F)n1**

| ion formed | atom | proton affinity (kcal/mol) |
| --- | --- | --- |
| CC(=O)c1c[nH]c(F)[nH+]1 | N | 213.5 |
| CC(=[OH+])c1c[nH]c(F)n1 | O | 210.5 |

**CC(=O)c1c[nH]c(N(C)C)n1**

| ion formed | atom | proton affinity (kcal/mol) |
| --- | --- | --- |
| CC(=O)c1c[nH]c(N(C)C)[nH+]1 | N | 235.3 |
| CC(=[OH+])c1c[nH]c(N(C)C)n1 | O | 225.2 |
| CC(=O)c1c[nH]c([NH+](C)C)n1 | N | 210.7 |

**CC(=O)c1c[nH]c(O)n1**

| ion formed | atom | proton affinity (kcal/mol) |
| --- | --- | --- |
| CC(=O)c1c[nH]c(O)[nH+]1 | N | 219.8 |
| CC(=O)c1c[nH]c([OH2+])n1 | O | 159.2 |

**CC(=O)c1c[nH]c(S)n1**

| ion formed | atom | proton affinity (kcal/mol) |
| --- | --- | --- |
| CC(=O)c1c[nH]c(S)[nH+]1 | N | 222.5 |
| CC(=[OH+])c1c[nH]c(S)n1 | O | 215.7 |
| CC(=O)c1c[nH]c([SH2+])n1 | S | 176.3 |